## Proton affinities (calculated, isolated molecules, 298.15 K, ±0.5 kcal/mol)

### CN(CC(F)(F)F)[N+](=O)[O-]

| ion formed | atom | proton affinity (kcal/mol) |
| --- | --- | --- |
| C[NH+](CC(F)(F)F)[N+](=O)[O-] | N | 185.7 |

### CN(CC1CC1)[N+](=O)[O-]

| ion formed | atom | proton affinity (kcal/mol) |
| --- | --- | --- |
| C[NH+](CC1CC1)[N+](=O)[O-] | N | 199.9 |

### CN(CC1CCC1)[N+](=O)[O-]

| ion formed | atom | proton affinity (kcal/mol) |
| --- | --- | --- |
| C[NH+](CC1CCC1)[N+](=O)[O-] | N | 200.3 |